Weakest bonds of unstable molecules, calculated (gas phase, 298.15 K, machine-learned potential, ±0.02 eV)

molecule	weakest bond	bond dissociation enthalpy (eV)
O=C(COO)CC1CC1	O-O	1.930